## Conformers (computed, isolated molecules, atoms numbered as in the SMILES, hydrogens last, from a machine-learned potential, ±0.4 kJ/mol)

### NC(=O)[C@H]1CC[C@@H]2CCCCC[C@@H]21

| conformer | shape | energy above the lowest (kJ/mol) |
| --- | --- | --- |
| 1 | H14-N1-C2-O3 174°; N1-C2-C4-C5 117° | 0.0 |
| 2 | H14-N1-C2-O3 3°; N1-C2-C4-C5 120° | 7.9 |
| 3 | H14-N1-C2-O3 0°; N1-C2-C4-C5 165° | 9.9 |
| 4 | H14-N1-C2-O3 171°; N1-C2-C4-C5 144° | 13.6 |

### C[C@H](CC1CCC1)OC(=O)CC(F)F

| conformer | shape | energy above the lowest (kJ/mol) |
| --- | --- | --- |
| 1 | C1-C2-C3-C4 177°; C2-C3-C4-C5 -170°; C1-C2-O8-C9 -83°; C2-O8-C9-O10 0°; O8-C9-C11-C12 148° | 0.0 |
| 2 | C1-C2-C3-C4 178°; C2-C3-C4-C5 -64°; C1-C2-O8-C9 -87°; C2-O8-C9-O10 1°; O8-C9-C11-C12 132° | 0.1 |
| 3 | C1-C2-C3-C4 174°; C2-C3-C4-C5 177°; C1-C2-O8-C9 -86°; C2-O8-C9-O10 0°; O8-C9-C11-C12 -151° | 1.5 |
| 4 | C1-C2-C3-C4 73°; C2-C3-C4-C5 170°; C1-C2-O8-C9 -155°; C2-O8-C9-O10 2°; O8-C9-C11-C12 -148° | 2.1 |
| 5 | C1-C2-C3-C4 -65°; C2-C3-C4-C5 -76°; C1-C2-O8-C9 -159°; C2-O8-C9-O10 2°; O8-C9-C11-C12 -151° | 3.7 |

### COOCC(=O)NCC(N)=O

| conformer | shape | energy above the lowest (kJ/mol) |
| --- | --- | --- |
| 1 | C1-O2-O3-C4 117°; O2-O3-C4-C5 73°; O3-C4-C5-O6 -175°; C4-C5-N7-C8 -177°; C5-N7-C8-C9 -84°; hydrogen bond N10-H···O6 2.03 Å | 0.0 |
| 2 | C1-O2-O3-C4 -154°; O2-O3-C4-C5 -166°; O3-C4-C5-O6 -165°; C4-C5-N7-C8 -179°; C5-N7-C8-C9 -83°; hydrogen bond N10-H···O6 2.03 Å | 8.5 |
| 3 | C1-O2-O3-C4 -120°; O2-O3-C4-C5 -165°; O3-C4-C5-O6 -165°; C4-C5-N7-C8 -179°; C5-N7-C8-C9 -82°; hydrogen bond N10-H···O6 2.03 Å | 8.6 |
| 4 | C1-O2-O3-C4 -115°; O2-O3-C4-C5 -169°; O3-C4-C5-O6 -169°; C4-C5-N7-C8 176°; C5-N7-C8-C9 82°; hydrogen bond N10-H···O6 2.02 Å | 9.0 |

### CCC(=N)C1CCC1

| conformer | shape | energy above the lowest (kJ/mol) |
| --- | --- | --- |
| 1 | C1-C2-C3-N4 -3°; C2-C3-C5-C6 169° | 0.0 |
| 2 | C1-C2-C3-N4 -98°; C2-C3-C5-C6 80° | 4.0 |
| 3 | C1-C2-C3-N4 -123°; C2-C3-C5-C6 164° | 4.4 |
| 4 | C1-C2-C3-N4 -89°; C2-C3-C5-C6 -177° | 6.0 |

### NS(=O)(=O)[C@H]1CCCC[C@H]1NC(=O)Nc1ccccc1

| conformer | shape | energy above the lowest (kJ/mol) |
| --- | --- | --- |
| 1 | H21-N1-S2-O3 103°; N1-S2-C5-C6 -180°; C9-C10-N11-C12 -143°; C10-N11-C12-O13 9°; N11-C12-N14-C15 -179°; S2 on C5 equatorial; N11 on C10 axial; hydrogen bond N1-H···O13 1.97 Å | 0.0 |
| 2 | H21-N1-S2-O3 -1°; N1-S2-C5-C6 -179°; C9-C10-N11-C12 -79°; C10-N11-C12-O13 11°; N11-C12-N14-C15 -176°; S2 on C5 equatorial; N11 on C10 axial; hydrogen bond N11-H···O3 2.03 Å | 5.7 |
| 3 | H21-N1-S2-O3 128°; N1-S2-C5-C6 63°; C9-C10-N11-C12 -77°; C10-N11-C12-O13 14°; N11-C12-N14-C15 -176°; S2 on C5 equatorial; N11 on C10 axial; hydrogen bond N11-H···O4 2.09 Å | 7.8 |
| 4 | H21-N1-S2-O3 -5°; N1-S2-C5-C6 67°; C9-C10-N11-C12 -160°; C10-N11-C12-O13 19°; N11-C12-N14-C15 179°; S2 on C5 axial; N11 on C10 equatorial; hydrogen bond N11-H···O3 2.21 Å | 10.1 |
| 5 | H21-N1-S2-O3 -2°; N1-S2-C5-C6 66°; C9-C10-N11-C12 -78°; C10-N11-C12-O13 -7°; N11-C12-N14-C15 177°; S2 on C5 axial; N11 on C10 equatorial; hydrogen bond N11-H···O3 2.02 Å | 10.5 |

### C=C(/C=C/[N+](=O)[O-])c1ccc(N)cc1

| conformer | shape | energy above the lowest (kJ/mol) |
| --- | --- | --- |
| 1 | C1-C2-C3-C4 170°; C3-C4-N5-O6 -2°; C1-C2-C8-C9 -49°; C10-C11-N12-H21 157° | 0.0 |
| 2 | C1-C2-C3-C4 -178°; C3-C4-N5-O6 -179°; C1-C2-C8-C9 85°; C10-C11-N12-H21 157° | 3.2 |
| 3 | C1-C2-C3-C4 -41°; C3-C4-N5-O6 -178°; C1-C2-C8-C9 150°; C10-C11-N12-H21 157° | 6.8 |